Conformers of C=CO[C@H]([SiH3])/C=C\c1ccc(C(F)(F)F)cc1, calculated (gas phase, atoms numbered as in the SMILES, hydrogens last, ±0.1 kcal/mol)

conformer: shape | relative energy (kcal/mol)
1: C1-C2-O3-C4 0°; C2-O3-C4-Si5 -163°; O3-C4-C6-C7 -136°; C6-C7-C8-C9 -42°; C10-C11-C12-F13 130° | 0.00
2: C1-C2-O3-C4 -171°; C2-O3-C4-Si5 -170°; O3-C4-C6-C7 -135°; C6-C7-C8-C9 -40°; C10-C11-C12-F13 -128° | 1.76
3: C1-C2-O3-C4 -177°; C2-O3-C4-Si5 -170°; O3-C4-C6-C7 -136°; C6-C7-C8-C9 -40°; C10-C11-C12-F13 -60° | 1.80
4: C1-C2-O3-C4 -2°; C2-O3-C4-Si5 -163°; O3-C4-C6-C7 15°; C6-C7-C8-C9 -134°; C10-C11-C12-F13 44° | 1.98
5: C1-C2-O3-C4 1°; C2-O3-C4-Si5 -85°; O3-C4-C6-C7 -138°; C6-C7-C8-C9 56°; C10-C11-C12-F13 -28° | 2.42